Heats of reaction, computed (isolated molecules, 298.15 K, ±2 kJ/mol):

{"reaction": "CCCC(C)(C)CO + methane, C → ethane, CC + CCCC(C)CO", "type": "exchange of groups with methane", "heat_of_reaction_kj_per_mol": 20.4}
{"reaction": "CCCC(C)(C)CO + chlorine, ClCl → CCCC(C)(CO)CCl + hydrogen chloride, Cl", "type": "chlorination of a saturated carbon", "heat_of_reaction_kj_per_mol": -119.8}
{"reaction": "CCCC(C)(C)F + chlorine, ClCl → CC(C)(F)CCCCl + hydrogen chloride, Cl", "type": "chlorination of a saturated carbon", "heat_of_reaction_kj_per_mol": -119.3}
{"reaction": "CCCC(C)(C)F + chlorine, ClCl → CC(Cl)CC(C)(C)F + hydrogen chloride, Cl", "type": "chlorination of a saturated carbon", "heat_of_reaction_kj_per_mol": -128.4}
{"reaction": "CCCC(C)(C)N + chlorine, ClCl → CC(C)(N)CCCCl + hydrogen chloride, Cl", "type": "chlorination of a saturated carbon", "heat_of_reaction_kj_per_mol": -123.6}
{"reaction": "CCCC(C)(C)N + methane, C → CC(C)N + butane, CCCC", "type": "exchange of groups with methane", "heat_of_reaction_kj_per_mol": 21.0}
{"reaction": "CCCC(C)(C)N(C)C + methane, C → ethane, CC + CCC(C)(C)N(C)C", "type": "exchange of groups with methane", "heat_of_reaction_kj_per_mol": 11.2}
{"reaction": "CCCC(C)(C)N(C)C + chlorine, ClCl → CN(C)C(C)(C)CCCCl + hydrogen chloride, Cl", "type": "chlorination of a saturated carbon", "heat_of_reaction_kj_per_mol": -124.0}
{"reaction": "CCCC(C)(C)OC + methane, C → ethane, CC + CCC(C)(C)OC", "type": "exchange of groups with methane", "heat_of_reaction_kj_per_mol": 11.0}
{"reaction": "CCCC(C)(C)OC + chlorine, ClCl → COC(C)(C)CC(C)Cl + hydrogen chloride, Cl", "type": "chlorination of a saturated carbon", "heat_of_reaction_kj_per_mol": -129.4}
{"reaction": "CCCC(C)(C)S + methane, C → ethane, CC + CCCC(C)S", "type": "exchange of groups with methane", "heat_of_reaction_kj_per_mol": 19.8}
{"reaction": "CCCC(C)(C)S + methane, C → ethane, CC + CCC(C)(C)S", "type": "exchange of groups with methane", "heat_of_reaction_kj_per_mol": 10.9}
{"reaction": "CCCC(C)(C)[N+](=O)[O-] + chlorine, ClCl → CC(Cl)CC(C)(C)[N+](=O)[O-] + hydrogen chloride, Cl", "type": "chlorination of a saturated carbon", "heat_of_reaction_kj_per_mol": -124.1}
{"reaction": "CCCC(C)(C)[N+](=O)[O-] + chlorine, ClCl → CCC(Cl)C(C)(C)[N+](=O)[O-] + hydrogen chloride, Cl", "type": "chlorination of a saturated carbon", "heat_of_reaction_kj_per_mol": -122.0}
{"reaction": "CN(C)C(C)(C)C + chlorine, ClCl → CN(CCl)C(C)(C)C + hydrogen chloride, Cl", "type": "chlorination of a saturated carbon", "heat_of_reaction_kj_per_mol": -148.1}
{"reaction": "CN(C)C(C)(C)C + chlorine, ClCl → CN(C)C(C)(C)CCl + hydrogen chloride, Cl", "type": "chlorination of a saturated carbon", "heat_of_reaction_kj_per_mol": -117.7}